Geometry, calculated (isolated molecules, Å, at the energy minimum)

35
C10H17N5O2S
C 1.167 1.900 -1.614
C -0.341 -0.032 2.397
H -2.797 3.670 -2.512
C 0.919 1.006 -0.396
H -1.796 1.471 2.733
H 1.828 1.392 -2.319
H -2.417 -0.158 3.040
H 1.841 0.934 0.182
H 0.937 -2.573 2.787
H -0.005 1.489 -4.420
N -1.950 3.159 -2.672
H -1.592 -1.017 1.147
H 0.490 -3.204 -0.752
H 1.308 -3.735 1.499
H -1.290 0.610 4.185
C 0.347 -1.401 0.403
H 0.169 1.468 0.244
H 2.615 -2.917 2.343
C -0.292 -2.617 -0.278
C -1.548 0.490 3.137
H 1.185 -0.839 -1.478
O -0.820 -0.332 -1.336
H 1.689 2.797 -1.280
N -1.028 3.028 -1.731
N -1.691 2.597 -3.838
C 1.609 -2.791 1.951
C -0.078 2.308 -2.329
C 0.484 -0.395 -0.760
H -0.853 -3.230 0.423
N -0.622 -0.906 1.393
H 1.998 -0.902 1.387
O 0.792 0.320 2.691
C -0.495 2.044 -3.640
S -1.399 -1.899 -1.527
N 1.636 -1.737 0.942
SMILES: CN[C@]1(NC(C)=O)CSO[C@H]1CCc1cn[nH]n1

35
C10H17N5O2S
C 4.684 -0.176 -1.021
H 5.048 1.407 -3.588
C -3.288 -0.107 1.634
N 3.477 0.383 -2.792
H -2.154 -1.566 0.774
S 0.562 -1.256 2.366
C -0.981 0.202 0.786
C 2.187 -0.967 -1.174
C 3.431 -0.292 -1.640
O -3.336 1.033 2.076
H -2.823 0.960 -1.065
H -1.010 0.507 2.939
H 1.679 -1.405 -2.035
C -0.284 0.336 2.149
H 0.437 1.148 2.114
N -1.179 1.503 0.202
C -0.033 -0.685 -0.038
O 0.201 -1.815 0.809
H -4.722 -1.099 2.839
H 2.445 -1.783 -0.500
C 1.248 0.004 -0.461
H -1.736 2.039 0.857
H -2.037 2.513 -1.394
N -2.217 -0.576 0.944
H -1.231 1.017 -1.840
H -5.288 -0.680 1.229
H 1.000 0.838 -1.118
N 5.486 0.559 -1.792
H 5.032 -0.582 -0.088
C -1.863 1.485 -1.086
H -0.547 -1.096 -0.909
C -4.440 -1.067 1.790
N 4.712 0.859 -2.818
H 1.751 0.426 0.411
H -4.210 -2.071 1.442
SMILES: CN[C@]1(NC(C)=O)CSO[C@@H]1CCc1cn[nH]n1

57
C17H34FN3S2
C 3.150 -2.643 -1.033
H 0.619 -2.770 -2.093
C -1.346 -1.144 -2.904
S -2.523 -1.254 -1.524
H 2.797 0.050 -0.621
H -2.298 -1.796 0.895
H 4.201 -2.679 -1.322
H -2.616 3.073 0.013
C 2.406 -1.649 -1.930
H 0.657 0.402 -0.058
H -1.452 -1.472 2.242
H -1.300 2.899 -1.154
H -3.003 0.682 -0.278
C 0.946 -0.511 1.818
C -1.542 3.191 -0.132
H -3.080 2.520 3.709
H 0.589 -0.662 -3.545
H -1.524 0.877 -1.195
N -2.799 1.539 1.811
H 3.827 -2.048 -3.508
H 0.804 2.655 4.165
H -4.333 2.750 2.488
H 4.009 -0.209 -1.868
C 0.094 -0.771 -2.580
H 3.107 -2.362 0.016
C -1.377 1.339 1.581
H 2.346 -1.324 -4.105
H 2.740 -3.649 -1.144
C -0.552 1.165 2.895
H -0.553 -2.311 -0.219
H -1.056 0.399 3.485
H 0.126 0.221 -2.127
H 1.398 1.543 2.070
C 0.888 0.755 2.626
H -1.383 -2.128 -3.374
N -2.019 -1.048 1.521
C 0.390 -1.771 -0.248
H -3.198 0.654 2.094
N -0.757 2.435 0.846
H -1.293 4.247 -0.033
H -0.394 3.085 1.530
F 2.297 -0.786 1.582
S -0.514 2.680 3.941
C 2.744 -2.029 -3.377
C 0.867 -1.768 -1.718
H 1.416 0.602 3.568
C -2.068 0.201 -0.546
H 2.458 0.500 -2.301
H 1.089 -2.380 0.323
H -1.749 -0.426 -3.617
C -1.280 -0.032 0.760
C 0.206 -0.425 0.494
H -2.786 3.568 2.320
C -3.259 2.639 2.635
H 2.360 -3.022 -3.619
H 0.578 -1.359 2.405
C 2.938 -0.241 -1.660
SMILES: CNC1(NC)[C@H](S)C[C@H](F)[C@H]2C[C@H](C(C)(C)C)CCSC[C@@]21N

45
C14H24N4O3
H 3.574 -0.629 -0.232
H 2.387 1.671 -3.380
H -0.127 -0.604 2.235
C -1.124 -0.910 1.921
C 1.136 -0.573 -1.662
H 0.376 -0.458 -3.756
O -4.943 1.555 0.917
H -4.217 -1.183 3.465
C 2.307 1.506 0.618
H -1.025 -1.924 1.525
C -3.052 -0.397 0.407
H 1.883 -2.557 -1.047
C 4.822 0.454 -1.427
C 2.217 0.644 -3.062
H 3.359 1.374 0.893
N 3.620 -0.335 -1.200
C -2.091 -0.906 3.103
H -3.043 -1.412 -0.001
H 4.840 1.408 -0.887
C -1.626 -0.000 0.807
H 2.554 2.359 -1.223
H -2.108 0.082 3.569
H -3.525 -2.284 2.272
C -4.742 0.682 1.736
C 1.611 -1.988 -1.950
N -3.921 -0.380 1.568
C -3.504 -1.259 2.652
H 0.086 1.007 -2.771
H 1.950 2.428 1.074
H 1.739 0.678 1.038
H 2.816 -0.042 -3.656
C 2.404 0.364 -1.559
H 5.693 -0.126 -1.129
H -3.463 0.279 -0.337
H -1.090 0.655 -1.227
O -5.364 0.673 2.942
O 1.663 -2.481 -3.049
C 0.752 0.170 -2.954
C -0.749 0.018 -0.408
H 4.911 0.667 -2.492
H -5.930 1.451 2.924
H -1.684 1.033 1.175
N 0.320 -0.661 -0.477
H -1.765 -1.619 3.861
N 2.072 1.568 -0.817
SMILES: CNC1(NC)CC[C@]1(C=O)/N=C/[C@@H]1CCCN(C(=O)O)C1

45
C14H24N4O3
H 2.631 -0.330 2.691
H 2.543 0.464 0.328
C -0.377 -1.618 -3.083
C 0.932 3.228 1.274
H -2.304 -2.557 -2.851
C 1.499 2.119 2.174
N -1.431 -2.333 -0.993
H 1.635 3.996 0.961
N -0.802 2.369 -0.311
C -1.388 1.422 -0.934
C -0.750 -2.990 -0.032
H -0.099 0.519 -3.225
C -0.807 -0.182 -2.782
H -2.064 0.423 2.832
C 2.277 -0.879 1.811
C -1.183 1.044 2.679
H 0.032 3.689 1.673
N 1.756 -0.002 0.761
H -0.717 1.213 3.655
H 0.639 -1.776 -2.713
H 3.111 -1.444 1.401
H -0.366 -1.794 -4.159
H 0.234 -4.521 0.295
H 1.195 2.134 3.218
C -1.899 -0.989 -0.703
O -0.185 -4.136 -0.482
H -0.948 -3.642 -2.541
H -1.781 0.016 -3.244
C -0.912 0.038 -1.267
H 0.058 -0.151 -0.804
N -0.331 0.393 1.713
H -2.398 1.654 -1.283
C 0.863 1.023 1.265
H 2.585 2.061 2.120
O 2.705 2.386 -0.840
H -1.522 2.005 2.289
H -0.255 -0.607 1.810
C -1.304 -2.627 -2.415
H 1.518 -1.592 2.125
H -2.878 -0.864 -1.176
C 1.517 2.189 -0.964
H -2.004 -0.878 0.369
H 1.083 1.965 -1.954
C 0.542 2.210 0.181
O -0.649 -2.646 1.133
SMILES: CNC1(NC)CC[C@]1(C=O)/N=C\[C@@H]1CCCN(C(=O)O)C1

50
C18H26N2O3S
H 5.120 2.293 -1.092
O 4.275 -0.200 0.096
H -0.902 1.140 -2.925
H 1.013 -0.043 2.129
H 1.179 -3.163 0.038
C 3.916 -0.357 -1.215
H -3.254 -3.946 0.520
C 1.162 -2.160 0.462
H 2.258 -1.346 -2.210
C 2.767 -1.078 -1.301
C -0.084 -1.478 -0.070
H -1.515 2.899 0.549
H -4.155 -2.467 0.956
C -1.221 0.832 -0.117
H 5.363 2.590 -2.824
H -0.053 2.314 -0.898
H -2.247 -0.197 -1.511
N -2.445 0.520 -0.825
O -0.582 -1.851 -1.118
C 3.321 -0.824 0.835
C -2.106 -2.460 1.537
H 3.717 2.355 -2.195
C -1.856 -0.975 1.684
H -2.788 -0.436 1.527
C 2.377 -1.391 0.042
H -2.378 1.687 1.486
H 0.158 -0.172 -2.421
C -0.246 1.723 1.908
C 4.759 2.062 -2.090
C -0.032 0.213 1.987
S 4.955 0.298 -2.437
O -1.426 -3.274 2.129
H -0.421 2.160 2.892
H -2.427 2.322 -1.998
H 0.635 2.199 1.479
C -0.011 0.896 -2.337
C -1.027 -0.533 2.900
H -1.552 0.087 3.626
H 3.448 -0.782 1.902
C -3.103 1.664 -1.439
H -3.595 2.264 -0.674
H -0.590 -1.392 3.406
H 0.841 1.404 -2.787
H 1.116 -2.243 1.547
H -3.019 -2.420 -0.381
C -0.741 -0.378 0.726
H -3.870 1.305 -2.122
C -3.205 -2.864 0.597
C -1.440 1.896 0.969
N -0.086 1.305 -0.939
SMILES: CNC1(NC)CC[C@H]2C[C@H](C(C)=O)[C@]21C(=O)Cc1coc(SC)c1